Calculated geometry (isolated molecules, Å, at the energy minimum):

9
C3H3ClN2
C 0.928 1.580 -0.194
C -1.159 -0.990 -0.106
H -0.647 -1.593 -0.854
H 1.195 -0.477 -0.436
Cl -2.805 -1.434 0.101
C 0.756 0.208 0.296
N -0.652 -0.055 0.562
H 1.305 0.110 1.231
N 1.079 2.651 -0.600

Structure: N#CC/N=C/Cl

18
C8H7N3
C -0.100 1.960 0.361
C -1.612 0.151 -0.395
C -0.624 -1.528 -1.728
H -2.505 0.715 -0.134
H -0.781 2.684 -0.067
N 1.940 1.550 1.557
C 0.536 -0.281 0.876
N -1.782 -0.772 -1.257
C -0.368 0.595 0.278
C 1.662 0.246 1.500
C 1.062 2.382 0.992
C -0.554 -2.824 -1.048
H 0.365 -1.348 0.887
H 2.373 -0.414 1.978
H -0.760 -1.710 -2.792
H 0.330 -1.015 -1.582
H 1.298 3.437 1.053
N -0.482 -3.828 -0.480

Structure: N#CC/N=C\c1ccncc1

24
C11H10N2O
N 3.023 2.943 -4.347
C 2.361 2.483 -3.515
H -1.623 0.842 -1.944
H 3.127 1.877 -1.038
C -0.287 -2.995 1.723
H -1.919 -2.825 3.177
H -0.080 -4.026 1.976
H -2.409 -0.448 2.397
C -1.358 -2.289 2.419
O -1.560 -2.779 1.097
H -0.209 1.831 -3.725
N -0.441 -0.151 1.675
C -0.045 0.798 -0.492
C -0.584 1.070 -1.748
C 0.203 1.622 -2.749
C -0.902 0.202 0.544
H 0.527 -2.422 1.301
C 2.089 1.645 -1.226
C 1.541 1.911 -2.486
C 1.298 1.090 -0.237
H -1.957 0.071 0.283
H -1.112 -0.540 3.600
C -1.381 -0.788 2.573
H 1.699 0.877 0.743

Structure: N#Cc1ccc(/C=N/C[C@@H]2CO2)cc1

21
C10H8N2O
H 0.030 -1.101 -1.788
O -2.454 -1.423 -2.199
C 1.303 1.202 0.873
C 1.473 0.637 2.127
H -2.192 -0.123 -3.712
C 0.169 1.434 -1.298
C 0.286 0.763 0.020
H -1.124 -1.551 2.067
H -1.412 -0.560 -0.162
C -1.767 -0.695 -2.873
C 0.598 -0.364 2.552
N 0.898 -1.416 4.902
C -0.441 -0.789 1.723
H 2.268 0.968 2.779
C 0.761 -0.948 3.852
H 1.969 1.989 0.545
H 0.356 2.506 -1.273
C -0.595 -0.229 0.462
H 0.244 -0.774 -3.524
C -0.292 -0.476 -2.620
N -0.078 0.951 -2.452

Structure: N#Cc1ccc(/C=N\CC=O)cc1

26
C11H12N2O
C 3.477 -0.265 -0.194
H 4.568 1.349 0.716
H -4.324 -1.871 0.135
H 3.274 -0.804 0.733
H -2.055 -2.415 -0.694
H 3.813 1.761 -0.823
C -1.225 -0.508 -0.168
C -1.481 0.744 0.399
C -2.253 -1.446 -0.257
H 1.794 1.453 0.432
N -6.145 0.674 1.645
C -3.772 0.104 0.771
H 2.311 -1.591 -1.454
H -0.683 1.468 0.468
H 4.404 -0.664 -0.612
C -3.526 -1.147 0.206
H 2.567 0.035 -2.110
N 1.081 -0.051 -0.682
C 2.358 -0.526 -1.196
H -2.950 2.014 1.310
C -5.084 0.421 1.255
H 0.219 -1.889 -1.051
C -2.746 1.050 0.868
O 2.601 1.763 0.861
C 0.107 -0.866 -0.674
C 3.670 1.211 0.116

Structure: N#Cc1ccc(/C=N/CCCO)cc1